**Electron affinities of radicals (calculated, isolated molecules, 298.15 K, machine-learned potential, ±0.6 kcal/mol)**

radical: anion, electron affinity (kcal/mol)
- CSCOC(=O)[C](N)Cc1ccccc1: CSCOC(=O)[C-](N)Cc1ccccc1, 32.0
- CSCOC(=O)C([NH])Cc1ccccc1: CSCOC(=O)C([NH-])Cc1ccccc1, 35.2